Calculated conformers (gas phase, atoms numbered as in the SMILES, hydrogens last, ±0.1 kcal/mol)

C[C@H]1[C@H](O[C@@H]2CN[C@H]3CCN[C@]3(F)C2)OCC[C@@H]1N:

conformer	shape	relative energy (kcal/mol)
1	C2-C3-O4-C5 167°; C3-O4-C5-C6 -94°; C17-C18-N19-H42 -71°; C1 on C2 axial; O4 on C3 axial; N19 on C18 axial; O4 on C5 equatorial; C9 on C8 equatorial; N11 on C12 equatorial; F13 on C12 axial; hydrogen bond N19-H···O4 2.17 Å	0.00
2	C2-C3-O4-C5 168°; C3-O4-C5-C6 -118°; C17-C18-N19-H42 164°; C1 on C2 axial; O4 on C3 axial; N19 on C18 axial; O4 on C5 equatorial; C9 on C8 equatorial; N11 on C12 equatorial; F13 on C12 axial; hydrogen bond N19-H···O4 2.19 Å	0.28
3	C2-C3-O4-C5 -69°; C3-O4-C5-C6 -103°; C17-C18-N19-H42 55°; C1 on C2 equatorial; O4 on C3 equatorial; N19 on C18 equatorial; O4 on C5 equatorial; C9 on C8 equatorial; N11 on C12 equatorial; F13 on C12 axial	1.11
4	C2-C3-O4-C5 168°; C3-O4-C5-C6 -87°; C17-C18-N19-H42 175°	2.11
5	C2-C3-O4-C5 156°; C3-O4-C5-C6 -164°; C17-C18-N19-H42 175°	2.36

C[C@H]1[C@H](NC(=O)CCCO)CC[C@H]1NS(=O)(=O)c1nnn[nH]1:

conformer	shape	relative energy (kcal/mol)
1	C2-C3-N4-C5 -59°; C3-N4-C5-O6 -14°; N4-C5-C7-C8 -108°; C5-C7-C8-C9 -75°; C7-C8-C9-O10 72°; hydrogen bond O10-H···O6 1.78 Å; hydrogen bond N22-H···O10 1.73 Å	0.00
2	C2-C3-N4-C5 103°; C3-N4-C5-O6 3°; N4-C5-C7-C8 154°; C5-C7-C8-C9 -74°; C7-C8-C9-O10 51°; hydrogen bond O10-H···O6 2.24 Å	9.39
3	C2-C3-N4-C5 150°; C3-N4-C5-O6 2°; N4-C5-C7-C8 157°; C5-C7-C8-C9 -75°; C7-C8-C9-O10 52°; hydrogen bond O10-H···O6 2.15 Å	9.97
4	C2-C3-N4-C5 160°; C3-N4-C5-O6 -4°; N4-C5-C7-C8 157°; C5-C7-C8-C9 -179°; C7-C8-C9-O10 61°	12.35
5	C2-C3-N4-C5 70°; C3-N4-C5-O6 -4°; N4-C5-C7-C8 -124°; C5-C7-C8-C9 -177°; C7-C8-C9-O10 -61°	12.60